Conformers, calculated (isolated molecules, atoms numbered as in the SMILES, hydrogens last, ±0.004 eV)

OCC[C@@H]1CCCN1

conformer	shape	relative energy (eV)
1	H9-O1-C2-C3 44°; O1-C2-C3-C4 -71°; C2-C3-C4-C5 177°; hydrogen bond O1-H···N8 1.96 Å	0.000
2	H9-O1-C2-C3 49°; O1-C2-C3-C4 -65°; C2-C3-C4-C5 -176°; hydrogen bond O1-H···N8 2.01 Å	0.001
3	H9-O1-C2-C3 -48°; O1-C2-C3-C4 70°; C2-C3-C4-C5 63°; hydrogen bond O1-H···N8 1.97 Å	0.019
4	H9-O1-C2-C3 67°; O1-C2-C3-C4 -50°; C2-C3-C4-C5 91°; hydrogen bond O1-H···N8 2.15 Å	0.121
5	H9-O1-C2-C3 -179°; O1-C2-C3-C4 -59°; C2-C3-C4-C5 -164°; hydrogen bond N8-H···O1 2.30 Å	0.138

CC(=O)NCC(=O)OC(=O)Cc1cccs1

conformer	shape	relative energy (eV)
1	C1-C2-N4-C5 -178°; C2-N4-C5-C6 -67°; N4-C5-C6-O7 155°; C5-C6-O8-C9 -49°; C6-O8-C9-O10 -7°	0.000
2	C1-C2-N4-C5 178°; C2-N4-C5-C6 69°; N4-C5-C6-O7 -154°; C5-C6-O8-C9 51°; C6-O8-C9-O10 5°	0.030
3	C1-C2-N4-C5 174°; C2-N4-C5-C6 -70°; N4-C5-C6-O7 -24°; C5-C6-O8-C9 31°; C6-O8-C9-O10 14°	0.142

O=C(Cc1ccc(F)cc1)SCC1CC1

conformer	shape	relative energy (eV)
1	O1-C2-C3-C4 80°; C2-C3-C4-C5 -68°; O1-C2-S11-C12 -3°; C2-S11-C12-C13 -78°; S11-C12-C13-C14 -83°	0.000
2	O1-C2-C3-C4 -83°; C2-C3-C4-C5 75°; O1-C2-S11-C12 4°; C2-S11-C12-C13 75°; S11-C12-C13-C14 79°	0.001
3	O1-C2-C3-C4 -83°; C2-C3-C4-C5 74°; O1-C2-S11-C12 2°; C2-S11-C12-C13 -81°; S11-C12-C13-C14 -79°	0.009
4	O1-C2-C3-C4 85°; C2-C3-C4-C5 103°; O1-C2-S11-C12 -2°; C2-S11-C12-C13 -178°; S11-C12-C13-C14 151°	0.036
5	O1-C2-C3-C4 74°; C2-C3-C4-C5 108°; O1-C2-S11-C12 -1°; C2-S11-C12-C13 167°; S11-C12-C13-C14 82°	0.037

C#CC[C@@H]1O[C@@H]1c1ccc(C)cc1

conformer	shape	relative energy (eV)
1	C2-C3-C4-O5 169°; O5-C6-C7-C8 3°	0.000
2	C2-C3-C4-O5 -80°; O5-C6-C7-C8 2°	0.029
3	C2-C3-C4-O5 -78°; O5-C6-C7-C8 0°	0.030
4	C2-C3-C4-O5 -79°; O5-C6-C7-C8 0°	0.030

C#CC[C@@H]1O[C@H]1c1ccc(C)cc1

conformer	shape	relative energy (eV)
1	C2-C3-C4-O5 163°; O5-C6-C7-C8 20°	0.000
2	C2-C3-C4-O5 163°; O5-C6-C7-C8 -160°	0.001
3	C2-C3-C4-O5 -84°; O5-C6-C7-C8 -162°	0.029

O/N=C\C1(S)CC1

conformer	shape	relative energy (eV)
1	H8-O1-N2-C3 -180°; N2-C3-C4-S5 -77°; C3-C4-S5-H10 69°	0.000
2	H8-O1-N2-C3 180°; N2-C3-C4-S5 -179°; C3-C4-S5-H10 -77°	0.038
3	H8-O1-N2-C3 -178°; N2-C3-C4-S5 80°; C3-C4-S5-H10 78°	0.058

14
O/N=C\C1(S)CC1 conformer 1, 0.000 eV
O -1.86 1.09 0.61
N -1.28 1.60 -0.56
C -0.14 1.06 -0.78
C 0.51 0.03 0.06
S 1.26 0.63 1.57
C -0.05 -1.37 0.04
C 1.26 -1.07 -0.63
H -2.69 1.56 0.64
H 0.36 1.44 -1.66
H 0.12 0.95 2.18
H -0.91 -1.53 -0.58
H -0.03 -1.91 0.97
H 1.28 -1.04 -1.71
H 2.17 -1.43 -0.16

14
O/N=C\C1(S)CC1 conformer 2, 0.038 eV
O -1.90 0.69 0.86
N -0.83 0.88 1.74
C 0.28 0.46 1.28
C 0.63 -0.19 -0.01
S 2.36 -0.63 -0.15
C -0.30 -1.20 -0.66
C -0.09 0.13 -1.30
H -2.64 1.05 1.36
H 1.10 0.61 1.97
H 2.83 0.60 -0.40
H -1.24 -1.37 -0.16
H 0.18 -2.06 -1.10
H -0.90 0.85 -1.24
H 0.53 0.18 -2.18

14
O/N=C\C1(S)CC1 conformer 3, 0.058 eV
O -2.05 0.25 1.13
N -1.46 1.44 0.71
C -0.43 1.23 -0.02
C 0.12 -0.10 -0.40
S -0.73 -0.91 -1.76
C 1.60 -0.32 -0.24
C 0.63 -1.00 0.68
H -2.81 0.56 1.63
H 0.05 2.13 -0.38
H -0.18 -0.18 -2.74
H 2.17 0.51 0.16
H 2.09 -0.91 -0.99
H 0.54 -0.64 1.69
H 0.47 -2.06 0.55